# Geometry and vibrations (calculated, gas phase, Å, at the energy minimum)

## O=C(O)C[C@@H](O)CCl, C4H7ClO3

Vibrational wavenumbers, cm⁻¹: 48, 90, 98, 186, 216, 339, 357, 476, 530, 549, 588, 661, 682, 734, 883, 892, 932, 988, 1096, 1119, 1174, 1226, 1246, 1265, 1304, 1338, 1395, 1417, 1455, 1463, 1478, 1797, 2984, 3063, 3096, 3113, 3164, 3764, 3776
Zero-point energy: 72.9 kcal/mol
Entropy at 298.15 K (vibrations below 60 cm^-1 counted as 60): 386.9 J/(mol K)
Rotational constants (GHz): 3.449, 0.865, 0.760

15
C4H7ClO3
H 1.274 3.376 0.145
Cl -2.331 -1.651 0.760
H -1.008 0.744 0.798
H -0.665 -2.780 -0.435
C -1.025 -1.756 -0.450
O 0.757 -1.254 1.016
H -0.881 0.950 -0.941
H 0.805 -0.903 -1.015
O 0.485 2.850 -0.043
O 1.939 1.236 0.483
C -0.333 0.635 -0.052
C 0.121 -0.814 -0.161
C 0.824 1.567 0.158
H 1.507 -0.666 1.155
H -1.470 -1.534 -1.416

## CC(=O)Nc1c(B(O)O)ccc2c(N)nsc12, C9H10BN3O3S

Vibrational wavenumbers, cm⁻¹: 28, 51, 60, 72, 93, 104, 135, 149, 202, 238, 260, 271, 283, 297, 336, 349, 403, 464, 468, 507, 519, 524, 538, 552, 558, 586, 598, 604, 625, 658, 664, 714, 762, 786, 811, 829, 834, 937, 974, 1004, 1012, 1027, 1029, 1059, 1132, 1144, 1153, 1220, 1241, 1261, 1354, 1365, 1390, 1407, 1438, 1444, 1476, 1497, 1506, 1527, 1556, 1609, 1646, 1658, 1767, 3056, 3134, 3166, 3173, 3192, 3571, 3607, 3681, 3894, 3900
Zero-point energy: 124.6 kcal/mol
Entropy at 298.15 K (vibrations below 60 cm^-1 counted as 60): 539.4 J/(mol K)
Rotational constants (GHz): 0.731, 0.314, 0.234

27
C9H10BN3O3S
S 0.105 0.419 2.843
H -3.536 -2.120 2.500
H -2.688 -2.382 0.280
C -1.248 -1.423 -0.986
H -1.622 -1.905 -1.880
H 3.431 2.549 0.101
O 1.897 -0.699 -2.685
N -2.794 -1.987 3.167
C -1.778 -1.155 2.751
N -1.110 -0.432 3.609
C -0.262 -0.205 1.275
C 2.677 2.946 -0.575
B 0.571 -0.427 -2.519
H 2.329 -0.917 -1.860
C -1.349 -1.077 1.374
O 0.914 2.015 -1.896
H -1.034 0.064 -3.489
C 1.604 1.942 -0.901
O -0.142 -0.235 -3.660
H -3.127 -1.784 4.095
N 1.460 0.928 0.022
C -0.128 -0.567 -1.106
C -1.854 -1.696 0.225
C 0.358 0.046 0.044
H 2.209 3.812 -0.108
H 1.976 1.024 0.881
H 3.143 3.268 -1.500

## OB(O)COB(O)O, CH6B2O5

Vibrational wavenumbers, cm⁻¹: 26, 62, 112, 169, 222, 321, 432, 440, 476, 502, 521, 548, 588, 661, 684, 802, 873, 905, 995, 1027, 1029, 1062, 1114, 1257, 1295, 1420, 1440, 1465, 1474, 1488, 3045, 3087, 3822, 3861, 3888, 3898
Zero-point energy: 64.3 kcal/mol
Entropy at 298.15 K (vibrations below 60 cm^-1 counted as 60): 390.3 J/(mol K)
Rotational constants (GHz): 4.901, 0.951, 0.800

14
CH6B2O5
O 2.499 -0.274 0.375
O -2.415 -1.849 -0.530
O 0.316 0.585 0.087
H 1.428 2.712 0.462
O -2.386 0.500 -0.314
C -0.171 -0.756 -0.113
H -3.355 -1.697 -0.650
H 3.398 0.007 0.550
B 1.642 0.785 0.326
H 0.328 -1.206 -0.973
H -1.753 1.207 -0.159
O 2.119 2.052 0.519
H 0.083 -1.375 0.749
B -1.733 -0.691 -0.329

## OCc1cccc(NN/C=N/O)c1, C8H11N3O2

Vibrational wavenumbers, cm⁻¹: 18, 25, 39, 139, 168, 178, 202, 256, 276, 297, 317, 348, 402, 419, 453, 486, 530, 574, 597, 652, 705, 726, 780, 785, 825, 896, 904, 950, 963, 989, 994, 1002, 1015, 1074, 1080, 1114, 1177, 1187, 1209, 1248, 1283, 1303, 1318, 1350, 1366, 1422, 1444, 1479, 1500, 1514, 1522, 1554, 1646, 1661, 1718, 3024, 3093, 3158, 3173, 3190, 3198, 3204, 3492, 3591, 3834, 3858
Zero-point energy: 121.4 kcal/mol
Entropy at 298.15 K (vibrations below 60 cm^-1 counted as 60): 466.5 J/(mol K)
Rotational constants (GHz): 1.396, 0.392, 0.361

24
C8H11N3O2
H -1.180 3.416 -0.226
H 0.291 2.232 -1.812
H 0.285 1.253 3.957
H -1.512 -2.352 -3.803
H 2.624 -1.707 -1.235
C 0.311 -0.009 0.729
H -1.702 2.413 1.984
C -1.062 1.896 1.283
H 0.732 -0.969 0.990
C -0.524 0.656 1.623
H -0.280 -0.894 3.074
N -0.109 -1.768 -2.721
C 0.062 1.791 -0.850
N 1.654 -1.438 -1.263
N 1.501 -0.055 -1.417
O -0.782 -2.814 -3.388
C -0.845 0.035 2.957
O -0.608 0.915 4.047
H -1.905 -0.211 3.015
H 1.239 0.158 -2.373
H 1.108 -3.308 -2.050
C -0.764 2.456 0.047
C 0.865 -2.250 -2.056
C 0.603 0.553 -0.511